Acidities, calculated (isolated molecules, 298.15 K, ±2 kJ/mol):

O=c1cc(F)cc[nH]1

ion formed: atom, deprotonation enthalpy (kJ/mol)
O=c1cc(F)cc[n-]1: N, 1432

O=C(C=CCC(F)(F)F)CC(F)(F)F

O=C(C=CCC(F)(F)F)[CH-]C(F)(F)F: C, 1421

NCC=Cc1cccc(Br)c1

[NH-]CC=Cc1cccc(Br)c1: N, 1604